Calculated bond lengths and angles (isolated molecules, atoms numbered as in the SMILES, hydrogens last):

**CP(C)[C@@H]1[C@@H](C#N)[C@H]([N+](=O)[O-])[C@@]2(Nc3ccccn3)CCC[C@H]12**

bond,length (Å)
C1-P2,1.833
P2-C3,1.833
P2-C4,1.854
C4-C5,1.571
C5-C6,1.459
C6#N7,1.157
C5-C8,1.543
C8-N9,1.496
N9=O10,1.218
N9-O11,1.221
C8-C12,1.539
C12-N13,1.449
N13-C14,1.378
C14:C15,1.408
C15:C16,1.377
C16:C17,1.397
C17:C18,1.381
C18:N19,1.341
C12-C20,1.524
C20-C21,1.554
C21-C22,1.558
C22-C23,1.523
C23-C4,1.538
C23-C12,1.534
N19:C14,1.329

angle,value (degrees)
C1-P2-C3,99.5
C1-P2-C4,98.9
C3-P2-C4,99.6
P2-C4-C5,111.0
P2-C4-C23,116.1
C5-C4-C23,102.0
C4-C5-C6,112.5
C4-C5-C8,106.0
C6-C5-C8,112.9
C5-C6-N7,178.1
C5-C8-N9,112.2
C5-C8-C12,102.2
N9-C8-C12,116.0
C8-N9-O10,116.1

**CP(C)[C@@H]1[C@H](C#N)[C@H]([N+](=O)[O-])[C@@]2(Nc3ccccn3)CCC[C@@H]12**

bond,length (Å)
C1-P2,1.839
P2-C3,1.837
P2-C4,1.855
C4-C5,1.548
C5-C6,1.468
C6#N7,1.156
C5-C8,1.529
C8-N9,1.493
N9=O10,1.220
N9-O11,1.223
C8-C12,1.544
C12-N13,1.449
N13-C14,1.378
C14:C15,1.409
C15:C16,1.376
C16:C17,1.398
C17:C18,1.380
C18:N19,1.343
C12-C20,1.536
C20-C21,1.526
C21-C22,1.532
C22-C23,1.534
C23-C4,1.547
C23-C12,1.576
N19:C14,1.332

angle,value (degrees)
C1-P2-C3,98.8
C1-P2-C4,98.6
C3-P2-C4,98.9
P2-C4-C5,114.0
P2-C4-C23,113.5
C5-C4-C23,104.6
C4-C5-C6,111.8
C4-C5-C8,98.5
C6-C5-C8,114.7
C5-C6-N7,177.4
C5-C8-N9,116.9
C5-C8-C12,106.3
N9-C8-C12,113.5
C8-N9-O10,116.5